**Computed proton affinities (gas phase, 298.15 K, ±2 kJ/mol)**

**C(=CC1CCc2nccnc21)c1ccccc1**

| ion formed | atom | proton affinity (kJ/mol) |
| --- | --- | --- |
| C(=CC1CCc2ncc[nH+]c21)c1ccccc1 | N | 938 |
| C(=CC1CCc2[nH+]ccnc21)c1ccccc1 | N | 918 |

**CC(=O)CC(=O)OCCl**

| ion formed | atom | proton affinity (kJ/mol) |
| --- | --- | --- |
| CC(=[OH+])CC(=O)OCCl | O | 853 |
| CC(=O)CC(=[OH+])OCCl | O | 853 |

**O=C(O)CC(O)CCl**

| ion formed | atom | proton affinity (kJ/mol) |
| --- | --- | --- |
| OC(=[OH+])CC(O)CCl | O | 844 |

**OB(O)COB(O)O**

| ion formed | atom | proton affinity (kJ/mol) |
| --- | --- | --- |
| OB(O)C[OH+]B(O)O | O | 820 |
| OB(O)COB(O)[OH2+] | O | 811 |
| OB([OH2+])COB(O)O | O | 742 |

**CC(=O)c1ccccc1NN**

| ion formed | atom | proton affinity (kJ/mol) |
| --- | --- | --- |
| CC(=O)c1ccccc1N[NH3+] | N | 918 |
| CC(=O)c1ccccc1[NH2+]N | N | 914 |